Proton affinities, computed (isolated molecules, 298.15 K, ±2 kJ/mol)

CC(C)CC(=O)C=CCCN:

| ion formed | atom | proton affinity (kJ/mol) |
| --- | --- | --- |
| CC(C)CC(=O)C=CCC[NH3+] | N | 973.1 |

CC(C)CC(=O)C=CCCc1ccccc1:

| ion formed | atom | proton affinity (kJ/mol) |
| --- | --- | --- |
| CC(C)CC(=[OH+])C=CCCc1ccccc1 | O | 890.5 |

CC(C)CC(=O)C=CCN:

| ion formed | atom | proton affinity (kJ/mol) |
| --- | --- | --- |
| CC(C)CC(=O)C=CC[NH3+] | N | 955.4 |